## Geometry, calculated (isolated molecules, Å, at the energy minimum)

### O=C(O)[C@H](NCl)[C@@H]1CO1, C4H6ClNO3

15
O=C(O)[C@H](NCl)[C@@H]1CO1
O 0.1371 1.8187 -0.5926
Cl -0.5300 -2.5307 -1.5325
H 0.3701 -0.5268 -1.8103
H -0.8966 -1.1040 0.7274
C 1.2241 -0.9138 0.5210
C -1.2880 1.7606 -0.4109
O 2.1319 -1.0670 -0.2475
N -0.4547 -0.8098 -1.2860
H -0.1864 1.2293 1.4177
C -0.1936 -0.5385 0.1165
H 2.2751 -1.1984 2.0401
H -1.7191 2.6472 0.0339
O 1.3462 -1.0066 1.8570
H -1.8253 1.3010 -1.2272
C -0.3909 0.9387 0.3934

Rotational constants (GHz): 1.623, 1.189, 0.809

### O=C(O)[C@H](NCl)c1ccc(F)cc1, C8H7ClFNO2

20
O=C(O)[C@H](NCl)c1ccc(F)cc1
Cl -3.6560 1.1226 -0.9341
C -1.5399 -1.0739 -1.2631
H -1.5341 1.4903 -1.4478
C -1.4495 -0.0483 -0.1447
C 1.6220 0.3230 2.0557
H 0.7702 0.2500 -1.7185
C 2.3218 0.4687 -0.2605
H -0.4731 0.0227 2.3731
C 2.6026 0.4829 1.0934
O -1.4233 -0.8103 -2.4309
C 1.0050 0.2800 -0.6627
H 3.1205 0.5956 -0.9756
C -0.0081 0.1156 0.2816
F 3.8726 0.6535 1.4882
H 1.8883 0.3396 3.1016
H -2.0432 -0.3923 0.6990
N -1.9558 1.2622 -0.5490
H -1.7123 -2.9095 -1.5524
C 0.3101 0.1432 1.6373
O -1.7179 -2.3154 -0.7907

Rotational constants (GHz): 1.427, 0.356, 0.330

### O=C(O)[C@H](NF)C(F)F, C3H4F3NO2

13
O=C(O)[C@H](NF)C(F)F
F -1.9945 -0.7660 0.7200
H 1.0630 -2.6996 -0.0346
F 1.3293 1.4013 -1.6324
C -1.3270 0.3984 0.5785
O 1.7699 -0.6298 0.6936
C 0.7885 -0.8561 0.0411
N 0.4602 1.5239 -0.5106
O 0.4158 -2.0692 -0.3776
H -0.6093 -0.0261 -1.3743
F -0.8328 0.7393 1.7936
H 1.1362 1.5815 0.2517
C -0.1808 0.2283 -0.4075
H -2.0185 1.1740 0.2585

Rotational constants (GHz): 1.944, 1.402, 1.080

### O=C(O)[C@H](NF)C1CCC1, C6H10FNO2

20
O=C(O)[C@H](NF)C1CCC1
H -0.1846 1.2007 1.9762
H -1.4581 -1.7650 -1.3541
F -1.0035 -1.0102 -3.0394
H 2.6629 0.4341 1.8965
H 0.8822 1.6446 0.6316
H 1.4327 -0.5847 2.6642
H -2.4610 2.3858 -0.8631
H -0.6256 -0.9992 0.9028
O -1.5843 1.9960 -0.9780
N -0.5942 -1.3530 -1.7098
C 1.5212 -0.9415 0.5053
H 2.1457 -0.6033 -0.3213
O -2.8081 0.1269 -0.7635
H 1.6293 -2.0167 0.6146
H 0.2967 0.5099 -1.5809
C 0.0937 -0.3743 0.3686
C 1.7009 -0.0506 1.7546
C -1.7442 0.6646 -0.9245
C 0.5282 0.8195 1.2493
C -0.4299 -0.0836 -1.0290

Rotational constants (GHz): 1.905, 0.966, 0.733

### O=C(O)[C@H](NF)c1ccccc1, C8H8FNO2

20
O=C(O)[C@H](NF)c1ccccc1
H 1.6111 0.5626 -1.7232
H -2.4179 -2.1269 -0.7511
H -1.2712 -2.3651 -2.9304
C -0.8921 -1.6737 -2.1915
O 1.8678 -0.0960 2.3532
C 0.7312 -0.0301 -1.5123
C -1.5364 -1.5404 -0.9670
H -1.1173 1.9920 1.1877
C 0.6760 0.4670 2.1103
N -0.2580 2.2584 0.7050
O -0.2469 0.4439 2.8807
C 0.2437 -0.9184 -2.4629
H 1.8104 -0.5089 3.2246
H -1.5391 -0.5685 0.9471
H 0.7493 -1.0204 -3.4124
H 1.6138 1.4251 0.4418
C 0.6183 1.0967 0.7296
F 0.3106 3.1575 1.6646
C 0.0923 0.1022 -0.2820
C -1.0455 -0.6573 -0.0117

Rotational constants (GHz): 1.661, 0.602, 0.556

### O=C(O)[C@H](NO)c1ccncc1, C7H8N2O3

20
O=C(O)[C@H](NO)c1ccncc1
C 0.3904 -1.9762 -0.0273
C -0.0143 0.8282 1.2507
C -2.0865 1.9782 -0.0732
C -0.2735 0.4175 -0.0540
H 0.8025 0.3963 1.8114
H 3.1500 -1.7198 -0.7429
O 2.7510 -1.1401 -1.3983
N 1.9836 -0.2513 -0.5800
O -0.8293 -2.4716 -0.2982
C 0.5866 -0.6335 -0.7117
O 1.1955 -2.5345 0.6660
H -0.6415 2.1494 2.8224
H -1.5780 0.7213 -1.7407
C -1.3347 1.0088 -0.7273
C -0.8230 1.8085 1.8115
H -0.9010 -3.3081 0.1788
H -2.9195 2.4516 -0.5762
H 0.2830 -0.7588 -1.7557
H 2.1049 0.6491 -1.0299
N -1.8463 2.3850 1.1746

Rotational constants (GHz): 1.710, 0.610, 0.562